Calculated conformers (gas phase, atoms numbered as in the SMILES, hydrogens last, machine-learned potential, ±0.4 kJ/mol)

[SiH3]c1nccc(-c2ccco2)n1

conformer: shape, ΔE (kJ/mol)
1: C5-C6-C7-C8 179°, 0.0
2: C5-C6-C7-C8 0°, 11.3

c1cc(C2CCC2)ncn1

1: C2-C3-C4-C5 128°, 0.0
2: C2-C3-C4-C5 143°, 4.4
3: C2-C3-C4-C5 52°, 4.8

c1cc([C@@H]2CO2)nc(C2CC2)n1

1: C2-C3-C4-C5 55°; N7-C8-C9-C10 146°, 0.0
2: C2-C3-C4-C5 53°; N7-C8-C9-C10 -34°, 0.3

c1ccc(Cc2nccc(C3CC3)n2)cc1

1: C3-C4-C5-C6 -88°; C4-C5-C6-N7 97°; C9-C10-C11-C12 145°, 0.0
2: C3-C4-C5-C6 -89°; C4-C5-C6-N7 92°; C9-C10-C11-C12 146°, 0.1
3: C3-C4-C5-C6 98°; C4-C5-C6-N7 87°; C9-C10-C11-C12 -146°, 0.2
4: C3-C4-C5-C6 87°; C4-C5-C6-N7 90°; C9-C10-C11-C12 37°, 8.1
5: C3-C4-C5-C6 74°; C4-C5-C6-N7 -92°; C9-C10-C11-C12 -37°, 8.4